## Tautomeric equilibria (calculated, gas phase, 298.15 K, machine-learned potential, ±2 kJ/mol)

tautomer A,tautomer B,ΔH (A to B) (kJ/mol),ΔG (A to B) (kJ/mol),B at equilibrium (%)
CS(=O)(=O)C1CC(=O)N(CN)C1,CS(=O)(=O)C1C=C(O)N(CN)C1,95.9,99.9,<1